Effects of one substituent, calculated (gas phase, 298.15 K, ±0.02 eV):

Addition of bromine to the C=C bond with BrBr

substituent: molecule; product; reaction enthalpy (eV)
formyl: COC(=O)C1C=C1C=O; COC(=O)C1C(Br)C1(Br)C=O; -1.947
carbamoyl: COC(=O)C1C=C1C(N)=O; COC(=O)C1C(Br)C1(Br)C(N)=O; -1.911
H: COC(=O)C1C=C1; COC(=O)C1C(Br)C1Br; -2.028
2-oxopropyl: COC(=O)C1C=C1CC(C)=O; COC(=O)C1C(Br)C1(Br)CC(C)=O; -1.977
acetyl: COC(=O)C1C=C1C(C)=O; COC(=O)C1C(Br)C1(Br)C(C)=O; -1.932
trifluoromethyl: COC(=O)C1C=C1C(F)(F)F; COC(=O)C1C(Br)C1(Br)C(F)(F)F; -1.898
4-(trifluoromethyl)phenyl: COC(=O)C1C=C1c1ccc(C(F)(F)F)cc1; COC(=O)C1C(Br)C1(Br)c1ccc(C(F)(F)F)cc1; -1.752

Bond dissociation enthalpy

substituent: molecule; product; bond dissociation enthalpy (eV)
silyl: CS(=O)(=O)c1cc([SiH3])no1; CS(=O)(=O)c1[c]c([SiH3])no1 + [H]; 5.314
phenyl: CS(=O)(=O)c1cc(-c2ccccc2)no1; CS(=O)(=O)c1[c]c(-c2ccccc2)no1 + [H]; 5.304
cyclopropyl: CS(=O)(=O)c1cc(C2CC2)no1; CS(=O)(=O)c1[c]c(C2CC2)no1 + [H]; 5.306
carbamoyl: CS(=O)(=O)c1cc(C(N)=O)no1; CS(=O)(=O)c1[c]c(C(N)=O)no1 + [H]; 5.414
amino: CS(=O)(=O)c1cc(N)no1; CS(=O)(=O)c1[c]c(N)no1 + [H]; 5.324
ethynyl: C#Cc1cc(S(C)(=O)=O)on1; C#Cc1[c]c(S(C)(=O)=O)on1 + [H]; 5.287
mercapto: CS(=O)(=O)c1cc(S)no1; CS(=O)(=O)c1[c]c(S)no1 + [H]; 5.340
methyl: Cc1cc(S(C)(=O)=O)on1; Cc1[c]c(S(C)(=O)=O)on1 + [H]; 5.319
benzyl: CS(=O)(=O)c1cc(Cc2ccccc2)no1; CS(=O)(=O)c1[c]c(Cc2ccccc2)no1 + [H]; 5.335
trifluoromethyl: CS(=O)(=O)c1cc(C(F)(F)F)no1; CS(=O)(=O)c1[c]c(C(F)(F)F)no1 + [H]; 5.396
ethyl: CCc1cc(S(C)(=O)=O)on1; CCc1[c]c(S(C)(=O)=O)on1 + [H]; 5.312
fluoromethyl: CS(=O)(=O)c1cc(CF)no1; CS(=O)(=O)c1[c]c(CF)no1 + [H]; 5.359
aminomethyl: CS(=O)(=O)c1cc(CN)no1; CS(=O)(=O)c1[c]c(CN)no1 + [H]; 5.354
H: CS(=O)(=O)c1ccno1; CS(=O)(=O)c1[c]cno1 + [H]; 5.343

substituent: molecule; product; bond dissociation enthalpy (eV)
isopropyl: CC(C)CCC(C)C1CC1; CC(C)[CH]CC(C)C1CC1 + [H]; 4.276
methylsulfonyl: CC(CCS(C)(=O)=O)C1CC1; CC(C[CH]S(C)(=O)=O)C1CC1 + [H]; 4.310
tert-butyl: CC(CCC(C)(C)C)C1CC1; CC(C[CH]C(C)(C)C)C1CC1 + [H]; 4.284
dimethylamino: CC(CCN(C)C)C1CC1; CC(C[CH]N(C)C)C1CC1 + [H]; 4.002
methylthio: CSCCC(C)C1CC1; CS[CH]CC(C)C1CC1 + [H]; 4.009
chloro: CC(CCCl)C1CC1; CC(C[CH]Cl)C1CC1 + [H]; 4.231
cyclopropyl: CC(CCC1CC1)C1CC1; CC(C[CH]C1CC1)C1CC1 + [H]; 4.183
methyl: CCCC(C)C1CC1; C[CH]CC(C)C1CC1 + [H]; 4.266
aminomethyl: CC(CCCN)C1CC1; CC(C[CH]CN)C1CC1 + [H]; 4.281
methoxy: COCCC(C)C1CC1; CO[CH]CC(C)C1CC1 + [H]; 4.125
ethyl: CCCCC(C)C1CC1; CC[CH]CC(C)C1CC1 + [H]; 4.282
carboxy: CC(CCC(=O)O)C1CC1; CC(C[CH]C(=O)O)C1CC1 + [H]; 4.063
benzyl: CC(CCCc1ccccc1)C1CC1; CC(C[CH]Cc1ccccc1)C1CC1 + [H]; 4.266
methoxycarbonyl: COC(=O)CCC(C)C1CC1; COC(=O)[CH]CC(C)C1CC1 + [H]; 4.055
formyl: CC(CCC=O)C1CC1; CC(C[CH]C=O)C1CC1 + [H]; 3.913
fluoro: CC(CCF)C1CC1; CC(C[CH]F)C1CC1 + [H]; 4.323
amino: CC(CCN)C1CC1; CC(C[CH]N)C1CC1 + [H]; 3.999
mercapto: CC(CCS)C1CC1; CC(C[CH]S)C1CC1 + [H]; 4.057
carbamoyl: CC(CCC(N)=O)C1CC1; CC(C[CH]C(N)=O)C1CC1 + [H]; 4.079
acetyl: CC(=O)CCC(C)C1CC1; CC(=O)[CH]CC(C)C1CC1 + [H]; 3.962
cyano: CC(CCC#N)C1CC1; CC(C[CH]C#N)C1CC1 + [H]; 4.046
vinyl: C=CCCC(C)C1CC1; C=C[CH]CC(C)C1CC1 + [H]; 3.718
phenyl: CC(CCc1ccccc1)C1CC1; CC(C[CH]c1ccccc1)C1CC1 + [H]; 3.798
acetamido: CC(=O)NCCC(C)C1CC1; CC(=O)N[CH]CC(C)C1CC1 + [H]; 4.035
bromo: CC(CCBr)C1CC1; CC(C[CH]Br)C1CC1 + [H]; 4.282
trifluoromethyl: CC(CCC(F)(F)F)C1CC1; CC(C[CH]C(F)(F)F)C1CC1 + [H]; 4.414
H: CCC(C)C1CC1; [CH2]CC(C)C1CC1 + [H]; 4.375
ethynyl: C#CCCC(C)C1CC1; C#C[CH]CC(C)C1CC1 + [H]; 3.877
hydroxymethyl: CC(CCCO)C1CC1; CC(C[CH]CO)C1CC1 + [H]; 4.272
hydroxy: CC(CCO)C1CC1; CC(C[CH]O)C1CC1 + [H]; 4.112
acetoxy: CC(=O)OCCC(C)C1CC1; CC(=O)O[CH]CC(C)C1CC1 + [H]; 4.242
nitro: CC(CC[N+](=O)[O-])C1CC1; CC(C[CH][N+](=O)[O-])C1CC1 + [H]; 4.204